Conformers (calculated, gas phase, atoms numbered as in the SMILES, hydrogens last, ±0.4 kJ/mol)

NC(=O)c1cncc(Cc2cccnc2)c1:

| conformer | shape | ΔE (kJ/mol) |
| --- | --- | --- |
| 1 | H17-N1-C2-O3 162°; N1-C2-C4-C5 -20°; C7-C8-C9-C10 -72°; C8-C9-C10-C11 -64° | 0.0 |
| 2 | H17-N1-C2-O3 -8°; N1-C2-C4-C5 20°; C7-C8-C9-C10 -109°; C8-C9-C10-C11 66° | 0.3 |
| 3 | H17-N1-C2-O3 8°; N1-C2-C4-C5 -18°; C7-C8-C9-C10 -108°; C8-C9-C10-C11 64° | 0.8 |
| 4 | H17-N1-C2-O3 -162°; N1-C2-C4-C5 16°; C7-C8-C9-C10 -87°; C8-C9-C10-C11 -79° | 0.9 |
| 5 | H17-N1-C2-O3 9°; N1-C2-C4-C5 -19°; C7-C8-C9-C10 95°; C8-C9-C10-C11 -84° | 1.4 |

O=C[C@]12CCCC[C@@H]1[C@H](OC(F)(F)F)CCC2:

| conformer | shape | ΔE (kJ/mol) |
| --- | --- | --- |
| 1 | O1-C2-C3-C4 -95°; C8-C9-O10-C11 134°; C9-O10-C11-F12 -62°; C2 on C3 axial; C17 on C3 equatorial; C9 on C8 equatorial; C2 on C3 axial; C4 on C3 equatorial; C7 on C8 equatorial; O10 on C9 axial | 0.0 |
| 2 | O1-C2-C3-C4 -95°; C8-C9-O10-C11 163°; C9-O10-C11-F12 -47°; C2 on C3 axial; C17 on C3 equatorial; C9 on C8 equatorial; C2 on C3 axial; C4 on C3 equatorial; C7 on C8 equatorial; O10 on C9 axial | 2.8 |
| 3 | O1-C2-C3-C4 -25°; C8-C9-O10-C11 134°; C9-O10-C11-F12 58°; C2 on C3 axial; C17 on C3 equatorial; C9 on C8 equatorial; C2 on C3 axial; C4 on C3 equatorial; C7 on C8 equatorial; O10 on C9 axial | 4.1 |
| 4 | O1-C2-C3-C4 63°; C8-C9-O10-C11 131°; C9-O10-C11-F12 58°; C2 on C3 axial; C17 on C3 equatorial; C9 on C8 equatorial; C2 on C3 axial; C4 on C3 equatorial; C7 on C8 equatorial; O10 on C9 axial | 6.7 |

O=C[C@]12CCCC[C@@H]1[C@@H](OC(F)(F)F)CCC2:

| conformer | shape | ΔE (kJ/mol) |
| --- | --- | --- |
| 1 | O1-C2-C3-C4 132°; C8-C9-O10-C11 -134°; C9-O10-C11-F12 62°; C2 on C3 axial; C17 on C3 equatorial; C9 on C8 equatorial; C2 on C3 axial; C4 on C3 equatorial; C7 on C8 equatorial; O10 on C9 equatorial | 0.0 |
| 2 | O1-C2-C3-C4 131°; C8-C9-O10-C11 -169°; C9-O10-C11-F12 162°; C2 on C3 axial; C17 on C3 equatorial; C9 on C8 equatorial; C2 on C3 axial; C4 on C3 equatorial; C7 on C8 equatorial; O10 on C9 equatorial | 4.8 |
| 3 | O1-C2-C3-C4 -56°; C8-C9-O10-C11 -132°; C9-O10-C11-F12 -57°; C2 on C3 axial; C17 on C3 equatorial; C9 on C8 equatorial; C2 on C3 axial; C4 on C3 equatorial; C7 on C8 equatorial; O10 on C9 equatorial | 8.9 |
| 4 | O1-C2-C3-C4 127°; C8-C9-O10-C11 -138°; C9-O10-C11-F12 -177° | 18.7 |
| 5 | O1-C2-C3-C4 -91°; C8-C9-O10-C11 81°; C9-O10-C11-F12 75°; C2 on C3 axial; C17 on C3 equatorial; C9 on C8 equatorial; C2 on C3 axial; C4 on C3 equatorial; C7 on C8 equatorial; O10 on C9 equatorial | 21.0 |

CSC[SiH2]S(C)(=O)=O:

| conformer | shape | ΔE (kJ/mol) |
| --- | --- | --- |
| 1 | C1-S2-C3-Si4 162°; S2-C3-Si4-S5 -78°; C3-Si4-S5-C6 78° | 0.0 |
| 2 | C1-S2-C3-Si4 85°; S2-C3-Si4-S5 -172°; C3-Si4-S5-C6 -178° | 1.1 |
| 3 | C1-S2-C3-Si4 79°; S2-C3-Si4-S5 72°; C3-Si4-S5-C6 -80° | 1.7 |
| 4 | C1-S2-C3-Si4 -180°; S2-C3-Si4-S5 -179°; C3-Si4-S5-C6 -179° | 3.1 |

C1C[C@H]([C@@H]2CO2)O1:

| conformer | shape | ΔE (kJ/mol) |
| --- | --- | --- |
| 1 | C2-C3-C4-C5 44° | 0.0 |
| 2 | C2-C3-C4-C5 159° | 1.6 |
| 3 | C2-C3-C4-C5 -88° | 4.9 |

C=Cc1cc(CCCO[C@H]2C[C@@H]3CN[C@@H]3CN2)cc(Br)c1SCC:

| conformer | shape | ΔE (kJ/mol) |
| --- | --- | --- |
| 1 | C1-C2-C3-C4 34°; C4-C5-C6-C7 -71°; C5-C6-C7-C8 -50°; C6-C7-C8-O9 86°; C7-C8-O9-C10 -148° | 0.0 |
| 2 | C1-C2-C3-C4 -30°; C4-C5-C6-C7 -67°; C5-C6-C7-C8 -79°; C6-C7-C8-O9 57°; C7-C8-O9-C10 85° | 9.3 |
| 3 | C1-C2-C3-C4 27°; C4-C5-C6-C7 -92°; C5-C6-C7-C8 63°; C6-C7-C8-O9 92°; C7-C8-O9-C10 -75° | 11.0 |
| 4 | C1-C2-C3-C4 -32°; C4-C5-C6-C7 -102°; C5-C6-C7-C8 177°; C6-C7-C8-O9 175°; C7-C8-O9-C10 176° | 19.1 |
| 5 | C1-C2-C3-C4 31°; C4-C5-C6-C7 89°; C5-C6-C7-C8 178°; C6-C7-C8-O9 -180°; C7-C8-O9-C10 -89° | 22.8 |